## Electron affinities of radicals (computed, gas phase, 298.15 K, from a machine-learned potential, ±0.5 kcal/mol)

| radical | anion | electron affinity (kcal/mol) |
| --- | --- | --- |
| N#C[CH]c1cncs1 | N#C[CH-]c1cncs1 | 49.2 |
| [CH2]C(=O)Oc1cncs1 | [CH2-]C(=O)Oc1cncs1 | 56.4 |
| [CH2]S(=O)(=O)c1cncs1 | [CH2-]S(=O)(=O)c1cncs1 | 61.6 |